# Calculated tautomers (gas phase, 298.15 K, ±1.7 kJ/mol)

tautomer A: tautomer B | ΔH (A to B) (kJ/mol) | ΔG (A to B) (kJ/mol) | B at equilibrium (%)
CC1CC(Br)CCC1=O: CC1CC(Br)CC=C1O | 43.2 | 42.7 | <1
CC1CC(Br)CCC1=O: CC1=C(O)CCC(Br)C1 | 38.6 | 35.5 | <1
C#CCOC(=O)CCl: C#CCOC(O)=CCl | 94.3 | 97.0 | <1